## Geometry (calculated, gas phase, Å, at the energy minimum)

29
C11H17N
C 0.417 -0.495 0.188
C -1.838 -0.799 1.271
C 0.685 0.776 -2.745
C 1.053 -1.313 1.308
H -1.908 -2.356 2.769
H 1.946 -1.823 0.941
H -2.719 -0.276 1.645
H 1.380 -0.630 2.101
C -0.103 2.879 -2.645
H 2.326 -0.024 -0.701
C 1.426 0.500 -0.375
H -0.548 3.823 -2.904
C -0.847 0.200 0.685
N 0.909 1.269 -1.488
C 0.066 -2.320 1.890
H -1.306 0.766 -0.127
C 0.424 2.546 -1.419
H -0.939 -0.963 3.215
H -2.182 -1.469 0.477
H 0.495 3.109 -0.505
H 0.533 -2.879 2.702
H -0.563 0.924 1.458
H 1.721 1.207 0.402
H 0.135 -1.179 -0.621
H -0.224 1.665 -4.523
H 0.997 -0.221 -3.007
H -0.201 -3.046 1.116
C -1.198 -1.624 2.383
C 0.064 1.751 -3.490
SMILES: c1ccn(CC2CCCCC2)c1

11
C5H5F
C 0.864 0.814 0.578
H -0.446 2.156 -0.524
H -0.418 -2.224 -0.030
H 1.577 1.484 1.033
C 0.873 -0.655 0.744
H -0.679 -0.204 -1.775
F -2.215 -0.070 -0.501
C -0.144 -1.185 0.050
H 1.591 -1.196 1.339
C -0.159 1.165 -0.215
C -0.844 -0.084 -0.699
SMILES: FC1C=CC=C1

27
C12H12O2S
C -1.433 -2.960 -0.344
O -1.852 -1.682 -0.137
C 1.931 0.580 -0.427
H -0.671 0.039 -1.653
C 3.285 1.551 1.184
H -2.661 1.044 -2.667
C -0.501 1.318 0.101
H -0.862 2.312 0.373
C 0.989 1.279 0.279
C -2.328 1.348 -1.659
O -3.098 1.886 -0.900
C 3.248 0.738 0.089
H -2.046 -3.556 -0.994
H 0.839 -1.805 1.709
C -0.961 -1.101 0.724
S 1.724 2.130 1.584
H 0.239 -4.137 0.384
H 4.124 0.272 -0.335
C -1.204 0.324 1.059
C 0.007 -1.994 1.053
H 1.694 -0.035 -1.281
C -0.884 1.067 -1.352
H 4.141 1.852 1.763
H -2.275 0.518 1.035
H -0.852 0.515 2.072
H -0.293 1.703 -2.019
C -0.301 -3.208 0.357
SMILES: O=CC[C@@H](Cc1ccco1)c1cccs1